# Enthalpies of isomers (calculated, gas phase, 298.15 K)

## C11H14S (±0.01 eV)

{"isomer": "C=C[C@H](C#CC)S/C=C/C(=C)C", "enthalpy_above_the_lowest_of_these_ev": 0.000}
{"isomer": "C=C[C@H](C#CC)S/C=C\\C(=C)C", "enthalpy_above_the_lowest_of_these_ev": 0.085}

## C14H11BrClN3O3 (±0.014 eV)

{"isomer": "C#CON[C@]1(O)C[C@]1(Cl)/C(=N\\c1cccc(C#N)c1Br)OC", "enthalpy_above_the_lowest_of_these_ev": 0.000}
{"isomer": "C#CON[C@]1(O)C[C@@]1(Cl)/C(=N\\c1cccc(C#N)c1Br)OC", "enthalpy_above_the_lowest_of_these_ev": 0.029}
{"isomer": "C#CON[C@]1(O)C[C@]1(Cl)/C(=N/c1cccc(C#N)c1Br)OC", "enthalpy_above_the_lowest_of_these_ev": 0.203}
{"isomer": "C#CON[C@]1(O)C[C@@]1(Cl)/C(=N/c1cccc(C#N)c1Br)OC", "enthalpy_above_the_lowest_of_these_ev": 0.227}

## C9H8FNO3 (±0.01 eV)

{"isomer": "O=C(O)/C(Cc1ccc(F)cc1)=N/O", "enthalpy_above_the_lowest_of_these_ev": 0.000}
{"isomer": "O=C(O)/C(Cc1ccc(F)cc1)=N\\O", "enthalpy_above_the_lowest_of_these_ev": 0.157}

## C11H12N6O3 (±0.04 eV)

{"isomer": "C=CC(O)(O)[C@H](/C=N/c1ccc(O)cn1)c1nnn[nH]1", "enthalpy_above_the_lowest_of_these_ev": 0.000}
{"isomer": "O=C(N[C@H](C/C=N\\O)Oc1nn[nH]n1)c1ccccc1", "enthalpy_above_the_lowest_of_these_ev": 0.635}